**Computed reaction energies (gas phase, 298.15 K, ±0.6 kcal/mol)**

reaction	type	heat of reaction (kcal/mol)
O=CC1CC(Cc2ccccc2)C(=O)O1 + water, O -> O=C1OC(C(O)O)CC1Cc1ccccc1	hydration of the carbonyl group	-11.3
O=CC1CC(Cc2ccccc2)C(=O)O1 + chlorine, ClCl -> O=CC1CC(Cc2cccc(Cl)c2)C(=O)O1 + hydrogen chloride, Cl	chlorination of the aromatic ring	-29.0
O=CC1CC(Cc2ccccc2)C(=O)O1 + chlorine, ClCl -> O=CC1CC(Cc2ccc(Cl)cc2)C(=O)O1 + hydrogen chloride, Cl	chlorination of the aromatic ring	-29.2
O=CC1CC(Cc2ccccc2)C(=O)O1 + hydrogen, [H][H] -> O=C1OC(CO)CC1Cc1ccccc1	hydrogenation of the C=O bond	-21.8
O=CC1CC(Cc2ccccc2)C(=O)O1 + chlorine, ClCl -> O=CC1OC(=O)C(Cc2ccccc2)C1Cl + hydrogen chloride, Cl	chlorination of a saturated carbon	-27.7
O=CC1CC(Cc2ccccc2)C(=O)O1 + hydrogen peroxide, OO -> O=C1OC(C(=O)O)CC1Cc1ccccc1 + water, O	oxidation of the C(=O)-H group with hydrogen peroxide	-87.4
O=CC1CC(Cc2ccccc2)C(=O)O1 + chlorine, ClCl -> O=CC1(Cl)CC(Cc2ccccc2)C(=O)O1 + hydrogen chloride, Cl	chlorination of a saturated carbon	-30.8
O=CC1CC(Cc2ccccc2)C(=O)O1 + methanol, CO -> COC(O)C1CC(Cc2ccccc2)C(=O)O1	addition of methanol to the carbonyl group	-14.4
O=CC1CC(Cl)C(=O)O1 + hydrogen peroxide, OO -> O=C1OC(C(=O)O)CC1Cl + water, O	oxidation of the C(=O)-H group with hydrogen peroxide	-86.8
O=CC1CC(Cl)C(=O)O1 -> O=CC1C=CC(=O)O1 + hydrogen chloride, Cl	loss of hydrogen chloride	10.6
O=CC1CC(Cl)C(=O)O1 + hydrogen, [H][H] -> O=C1OC(CO)CC1Cl	hydrogenation of the C=O bond	-22.4
O=CC1CC(Cl)C(=O)O1 + hydroxylamine, NO -> O=C1OC(C=NO)CC1Cl + water, O	oxime formation	-14.4
O=CC1CC(Cl)C(=O)O1 + chlorine, ClCl -> O=CC1(Cl)CC(Cl)C(=O)O1 + hydrogen chloride, Cl	chlorination of a saturated carbon	-29.3
O=CC1CC(Cl)C(=O)O1 + chlorine, ClCl -> O=CC1CC(Cl)(Cl)C(=O)O1 + hydrogen chloride, Cl	chlorination of a saturated carbon	-24.3
O=CC1CC(Cl)C(=O)O1 + methylamine, CN -> CN=CC1CC(Cl)C(=O)O1 + water, O	imine formation with methylamine	-7.2
O=CC1CC(Cl)C(=O)O1 + methanol, CO -> COC(O)C1CC(Cl)C(=O)O1	addition of methanol to the carbonyl group	-15.3
O=CC1CC(Cl)OC1=O -> O=CC1C=COC1=O + hydrogen chloride, Cl	loss of hydrogen chloride	16.6
O=CC1CC(Cl)OC1=O + methylamine, CN -> CN=CC1CC(Cl)OC1=O + water, O	imine formation with methylamine	-6.8
O=CC1CC(Cl)OC1=O + hydroxylamine, NO -> O=C1OC(Cl)CC1C=NO + water, O	oxime formation	-13.4
O=CC1CC(Cl)OC1=O + hydrogen cyanide, C#N -> N#CC(O)C1CC(Cl)OC1=O	addition of hydrogen cyanide to the carbonyl group	-15.0
O=CC1CC(Cl)OC1=O + hydrogen, [H][H] -> O=C1OC(Cl)CC1CO	hydrogenation of the C=O bond	-20.7
O=CC1CC(Cl)OC1=O + water, O -> O=CC1CC(O)OC1=O + hydrogen chloride, Cl	exchange of chlorine for hydroxyl	-2.6
O=CC1CC(Cl)OC1=O + chlorine, ClCl -> O=CC1C(=O)OC(Cl)C1Cl + hydrogen chloride, Cl	chlorination of a saturated carbon	-24.8
O=CC1CC(Cl)OC1=O + methanol, CO -> COC(O)C1CC(Cl)OC1=O	addition of methanol to the carbonyl group	-16.0
O=CC1CC(S)OC1=O + hydrogen peroxide, OO -> O=C(O)C1CC(S)OC1=O + water, O	oxidation of the C(=O)-H group with hydrogen peroxide	-87.8
O=CC1CC(S)OC1=O + methane, C -> formaldehyde, C=O + CC1CC(S)OC1=O	exchange of groups with methane	8.3
O=CC1CC(S)OC1=O + methanol, CO -> COC(O)C1CC(S)OC1=O	addition of methanol to the carbonyl group	-15.8
O=CC1CC(S)OC1=O + water, O -> O=C1OC(S)CC1C(O)O	hydration of the carbonyl group	-11.0
O=CC1CC(S)OC1=O + hydrogen, [H][H] -> O=C1OC(S)CC1CO	hydrogenation of the C=O bond	-20.4
O=CC1CC(S)OC1=O + methylamine, CN -> CN=CC1CC(S)OC1=O + water, O	imine formation with methylamine	-6.5
O=CC1CC(S)OC1=O + chlorine, ClCl -> O=CC1C(=O)OC(S)C1Cl + hydrogen chloride, Cl	chlorination of a saturated carbon	-26.3
O=CC1CC(S)OC1=O + chlorine, ClCl -> O=CC1CC(S)(Cl)OC1=O + hydrogen chloride, Cl	chlorination of a saturated carbon	-27.8
O=CC1CC([N+](=O)[O-])OC1=O + hydrogen cyanide, C#N -> N#CC(O)C1CC([N+](=O)[O-])OC1=O	addition of hydrogen cyanide to the carbonyl group	-14.4
O=CC1CC([N+](=O)[O-])OC1=O + water, O -> O=C1OC([N+](=O)[O-])CC1C(O)O	hydration of the carbonyl group	-11.2
O=CC1CC([N+](=O)[O-])OC1=O + hydrogen peroxide, OO -> O=C(O)C1CC([N+](=O)[O-])OC1=O + water, O	oxidation of the C(=O)-H group with hydrogen peroxide	-86.9
O=CC1CC([N+](=O)[O-])OC1=O + 3 hydrogen, [H][H] -> NC1CC(C=O)C(=O)O1 + 2 water, O	reduction of the nitro group with hydrogen	-112.8
O=CC1CC([N+](=O)[O-])OC1=O + methylamine, CN -> CN=CC1CC([N+](=O)[O-])OC1=O + water, O	imine formation with methylamine	-7.1
O=CC1CC([N+](=O)[O-])OC1=O + hydroxylamine, NO -> O=C1OC([N+](=O)[O-])CC1C=NO + water, O	oxime formation	-13.3
O=CC1CC([N+](=O)[O-])OC1=O + hydrogen, [H][H] -> O=C1OC([N+](=O)[O-])CC1CO	hydrogenation of the C=O bond	-20.8
O=CC1CC([N+](=O)[O-])OC1=O + methane, C -> formaldehyde, C=O + CC1CC([N+](=O)[O-])OC1=O	exchange of groups with methane	7.7
O=CC1CC(c2ccccc2)OC1=O + chlorine, ClCl -> O=CC1CC(c2ccccc2Cl)OC1=O + hydrogen chloride, Cl	chlorination of the aromatic ring	-29.5
O=CC1CC(c2ccccc2)OC1=O + nitric acid, O[N+](=O)[O-] -> O=CC1CC(c2cccc([N+](=O)[O-])c2)OC1=O + water, O	nitration of the aromatic ring with nitric acid	-29.6
O=CC1CC(c2ccccc2)OC1=O + nitric acid, O[N+](=O)[O-] -> O=CC1CC(c2ccc([N+](=O)[O-])cc2)OC1=O + water, O	nitration of the aromatic ring with nitric acid	-29.8
O=CC1CC(c2ccccc2)OC1=O + chlorine, ClCl -> O=CC1CC(c2ccc(Cl)cc2)OC1=O + hydrogen chloride, Cl	chlorination of the aromatic ring	-29.1
O=CC1CC(c2ccccc2)OC1=O + chlorine, ClCl -> O=CC1(Cl)CC(c2ccccc2)OC1=O + hydrogen chloride, Cl	chlorination of a saturated carbon	-25.8
O=CC1CC(c2ccccc2)OC1=O + chlorine, ClCl -> O=CC1C(=O)OC(c2ccccc2)C1Cl + hydrogen chloride, Cl	chlorination of a saturated carbon	-27.4
O=CC1CC(c2ccccc2)OC1=O + hydrogen, [H][H] -> O=C1OC(c2ccccc2)CC1CO	hydrogenation of the C=O bond	-20.5
O=CC1CC(c2ccccc2)OC1=O + methylamine, CN -> CN=CC1CC(c2ccccc2)OC1=O + water, O	imine formation with methylamine	-6.3
O=CC1CCC(=O)O1 + methane, C -> formaldehyde, C=O + CC1CCC(=O)O1	exchange of groups with methane	5.9
O=CC1CCC(=O)O1 + hydrogen, [H][H] -> O=C1CCC(CO)O1	hydrogenation of the C=O bond	-21.8
O=CC1CCC(=O)O1 + hydrogen peroxide, OO -> O=C1CCC(C(=O)O)O1 + water, O	oxidation of the C(=O)-H group with hydrogen peroxide	-87.4
O=CC1CCC(=O)O1 + hydroxylamine, NO -> O=C1CCC(C=NO)O1 + water, O	oxime formation	-14.2
O=CC1CCC(=O)O1 + methanol, CO -> COC(O)C1CCC(=O)O1	addition of methanol to the carbonyl group	-16.3
O=CC1CCC(=O)O1 + methylamine, CN -> CN=CC1CCC(=O)O1 + water, O	imine formation with methylamine	-7.0
O=CC1CCC(=O)O1 + chlorine, ClCl -> O=CC1CC(Cl)C(=O)O1 + hydrogen chloride, Cl	chlorination of a saturated carbon	-25.4
O=CC1CCC(=O)O1 + hydrogen cyanide, C#N -> N#CC(O)C1CCC(=O)O1	addition of hydrogen cyanide to the carbonyl group	-15.6
C#CC(=O)CC(=O)O + methanol, CO -> C#CC(O)(CC(=O)O)OC	addition of methanol to the carbonyl group	-13.2
C#CC(=O)CC(=O)O + water, O -> C#CC(O)(O)CC(=O)O	hydration of the carbonyl group	-8.4
C#CC(=O)CC(=O)O + hydrogen, [H][H] -> C=CC(=O)CC(=O)O	hydrogenation of the C#C bond to C=C	-46.5
C#CC(=O)CC(=O)O + methane, C -> propyne, C#CC + O=CCC(=O)O	exchange of groups with methane	3.1
C#CC(=O)CC(=O)O + methylamine, CN -> C#CC(=O)CC(=O)NC + water, O	condensation of the acid with methylamine	-9.7
C#CC(=O)CC(=O)O + methylamine, CN -> C#CC(CC(=O)O)=NC + water, O	imine formation with methylamine	-8.6
C#CC(=O)CC(=O)O + hydroxylamine, NO -> C#CC(CC(=O)O)=NO + water, O	oxime formation	-14.2
C#CC(=O)CC(=O)O -> acetylacetylene, C#CC(C)=O + carbon dioxide, O=C=O	loss of carbon dioxide	-10.8